A distorted molecule: calculated forces (eV/Å, ±0.009) and positions (Å); atoms in the order of the SMILES, hydrogens last

CC(C)(C)[C@H]1CCC[C@@H]1C(=O)OO

Energy above the relaxed shape: 0.16 eV

atom Fx Fy Fz x y z
C1 0.04 0.04 0.01 -1.19 0.28 -1.88
C2 -0.15 0.05 -0.06 -1.35 -0.04 -0.40
C3 0.01 -0.01 -0.02 -1.77 1.24 0.34
C4 -1.97 0.86 -0.84 -2.45 -1.08 -0.22
C5 -0.02 -0.02 0.01 -0.05 -0.59 0.23
C6 -0.01 -0.02 -0.02 0.54 -1.84 -0.47
C7 0.00 0.00 0.00 1.92 -1.42 -0.98
C8 0.00 0.02 -0.03 2.38 -0.41 0.06
C9 0.01 0.02 0.02 1.12 0.43 0.27
C10 -0.02 0.00 0.02 1.18 1.19 1.56
O11 0.01 0.00 -0.01 1.07 0.74 2.68
O12 0.00 -0.01 0.00 1.42 2.50 1.34
O13 0.01 0.01 -0.02 1.52 3.21 2.59
H14 -0.01 0.00 0.01 -2.13 0.65 -2.28
H15 -0.01 -0.02 0.00 -0.43 1.05 -2.06
H16 0.00 -0.01 -0.01 -0.91 -0.60 -2.46
H17 0.00 0.00 0.02 -1.86 1.05 1.42
H18 0.02 0.02 0.01 -1.06 2.05 0.20
H19 0.00 -0.01 0.00 -2.74 1.58 -0.02
H20 -0.09 0.04 -0.03 -2.60 -1.32 0.83
H21 2.25 -0.93 0.94 -3.49 -0.66 -0.66
H22 -0.08 0.02 -0.04 -2.22 -2.00 -0.75
H23 0.01 0.00 0.00 -0.29 -0.84 1.27
H24 0.00 0.00 0.01 0.65 -2.64 0.26
H25 0.00 0.01 0.00 -0.10 -2.21 -1.26
H26 0.00 0.00 0.00 1.83 -0.93 -1.95
H27 0.00 0.00 0.00 2.61 -2.26 -1.09
H28 -0.01 -0.01 0.01 3.24 0.20 -0.25
H29 0.00 -0.01 0.02 2.64 -0.91 0.99
H30 0.00 -0.01 0.00 1.03 1.15 -0.54
H31 -0.01 -0.01 0.02 1.37 2.47 3.21